Distorted molecules: computed positions (Å), displacements from the relaxed shape (Å), forces (eV/Å, ±0.009) and work on the way back, half of force times distance (eV); atoms in the order of the SMILES, hydrogens last

CC(=O)/C=C/COC(F)(F)F:

C1: at (-0.906, 3.117, -0.984); moved by (-0.069, 0.012, 0.047); force (2.408, -0.367, -2.205); work (0.137)
C2: at (-1.420, 1.848, -0.390); moved by (0.004, -0.044, -0.026); force (-4.642, 2.455, 2.572); work (0.097)
O3: at (-2.645, 1.898, 0.071); moved by (-0.058, 0.057, 0.089); force (4.377, -1.162, -1.795); work (0.240)
C4: at (-0.468, 0.782, -0.152); moved by (0.024, 0.034, 0.004); force (-2.693, -2.778, 1.174); work (0.077)
C5: at (-0.931, -0.398, 0.396); moved by (-0.003, -0.017, -0.006); force (-1.347, 3.248, -0.474); work (0.024)
C6: at (-0.104, -1.552, 0.662); moved by (0.005, 0.041, 0.005); force (-0.872, -2.178, 0.614); work (0.045)
O7: at (1.187, -1.358, 0.175); moved by (-0.043, 0.001, -0.030); force (2.020, 0.336, -0.034); work (0.043)
C8: at (2.065, -2.357, 0.401); moved by (-0.012, 0.017, -0.002); force (0.589, -0.317, 0.014); work (0.006)
F9: at (2.243, -2.669, 1.678); moved by (0.036, 0.020, -0.020); force (-0.506, 0.275, 0.752); work (0.014)
F10: at (3.292, -2.048, -0.036); moved by (0.030, -0.025, 0.025); force (-1.044, 0.322, -0.463); work (0.025)
F11: at (1.664, -3.486, -0.181); moved by (-0.029, 0.007, 0.041); force (0.016, -0.121, -0.450); work (0.010)
H12: at (-0.480, 2.801, -2.033); moved by (-0.030, -0.030, -0.020); force (-0.776, 0.779, 1.572); work (0.016)
H13: at (-1.639, 3.917, -1.120); moved by (-0.048, 0.038, 0.011); force (0.110, -0.452, 0.257); work (0.010)
H14: at (0.037, 3.491, -0.465); moved by (0.031, 0.015, -0.018); force (-1.298, -0.466, -0.349); work (0.020)
H15: at (0.521, 0.896, -0.427); moved by (-0.016, 0.042, 0.044); force (1.802, 0.290, -0.535); work (0.020)
H16: at (-2.052, -0.381, 0.635); moved by (-0.083, 0.062, -0.066); force (1.805, -0.391, -0.243); work (0.079)
H17: at (-0.547, -2.402, 0.131); moved by (-0.019, 0.048, 0.006); force (-0.056, -0.064, -0.080); work (0.001)
H18: at (-0.107, -1.890, 1.719); moved by (-0.009, -0.067, -0.005); force (0.107, 0.592, -0.330); work (0.019)

Sum of the work: 0.885 eV. Energy above the relaxed shape: 0.909 eV

N#Cc1ccnc(CO)n1:

N1: at (2.023, -2.610, -2.379); moved by (-0.020, 0.032, 0.060); force (11.546, -19.641, -14.529); work (0.866)
C2: at (1.593, -1.871, -1.838); moved by (0.038, -0.044, -0.059); force (-11.623, 19.093, 14.428); work (1.067)
C3: at (0.998, -0.853, -1.043); moved by (0.002, -0.084, -0.071); force (-2.109, 2.486, 2.433); work (0.193)
C4: at (1.578, 0.421, -0.870); moved by (-0.071, -0.036, 0.017); force (4.052, 0.172, -3.522); work (0.177)
C5: at (0.917, 1.414, -0.209); moved by (-0.127, 0.001, -0.118); force (1.431, 2.648, 2.661); work (0.247)
N6: at (-0.212, 1.200, 0.504); moved by (-0.114, 0.026, -0.054); force (1.090, 0.549, -0.594); work (0.039)
C7: at (-0.660, -0.012, 0.413); moved by (-0.022, 0.022, 0.010); force (0.257, -1.576, -1.068); work (0.026)
C8: at (-1.939, -0.220, 1.134); moved by (-0.014, 0.086, 0.004); force (5.721, -9.647, 0.932); work (0.453)
O9: at (-2.439, 0.675, 1.796); moved by (-0.066, -0.122, -0.074); force (0.501, 10.800, 4.407); work (0.838)
N10: at (-0.161, -1.039, -0.363); moved by (-0.016, -0.008, -0.028); force (0.270, -0.304, -0.060); work (0.000)
H11: at (2.656, 0.648, -1.491); moved by (0.084, 0.006, -0.078); force (-3.219, -0.503, 2.063); work (0.217)
H12: at (1.433, 2.425, 0.117); moved by (-0.046, 0.031, 0.080); force (-1.003, -2.036, -1.494); work (0.068)
H13: at (-1.840, -1.231, 1.842); moved by (-0.074, -0.064, 0.058); force (0.411, 1.632, -1.654); work (0.115)
H14: at (-2.517, -0.540, 0.441); moved by (0.156, 0.058, 0.052); force (-4.211, -2.531, -4.932); work (0.530)
H15: at (-1.615, 1.388, 1.705); moved by (0.105, -0.108, -0.041); force (-3.114, -1.142, 0.927); work (0.121)

Sum of the work: 4.956 eV. Energy above the relaxed shape: 4.677 eV

N#C[C@@H]1O[C@H]1Br:

N1: at (0.764, 2.526, 0.847); moved by (-0.081, 0.068, 0.047); force (-0.245, -5.080, -0.522); work (0.175)
C2: at (0.681, 1.331, 0.652); moved by (-0.017, -0.009, 0.107); force (0.126, 5.445, -0.505); work (0.053)
C3: at (0.441, -0.012, 0.226); moved by (-0.059, 0.052, -0.027); force (0.275, -5.072, -0.332); work (0.136)
O4: at (0.503, -0.569, -1.225); moved by (-0.023, -0.143, -0.088); force (-1.893, 2.402, 2.524); work (0.261)
C5: at (-0.882, -0.505, -0.536); moved by (-0.187, -0.002, -0.067); force (6.044, 3.355, 0.219); work (0.576)
Br6: at (-1.376, -2.139, -0.153); moved by (0.026, 0.101, -0.015); force (-1.862, -3.022, 0.691); work (0.182)
H7: at (1.073, -0.861, 0.947); moved by (0.085, -0.101, 0.027); force (-2.330, 2.516, -2.004); work (0.253)
H8: at (-1.513, 0.308, -0.888); moved by (-0.052, 0.113, -0.115); force (-0.115, -0.545, -0.072); work (0.024)

Sum of the work: 1.659 eV. Energy above the relaxed shape: 1.801 eV

COC(=O)[C@H]1CC[C@H](C(N)=O)CC1:

C1: at (-1.021, 1.437, 4.116); moved by (-0.028, -0.082, -0.130); force (0.673, 2.903, 13.527); work (1.008)
O2: at (-0.664, 1.449, 2.972); moved by (0.044, -0.091, 0.128); force (1.244, 0.021, -13.564); work (0.842)
C3: at (-0.072, 0.316, 2.385); moved by (-0.051, -0.158, -0.013); force (-1.349, 6.736, -1.293); work (0.489)
O4: at (0.452, -0.380, 3.117); moved by (0.107, 0.041, -0.001); force (2.367, -5.290, 2.614); work (-0.017)
C5: at (0.046, 0.569, 0.927); moved by (-0.131, 0.031, 0.021); force (7.334, 0.561, -1.102); work (0.483)
C6: at (1.498, -0.383, 0.460); moved by (0.177, -0.020, 0.001); force (-13.484, -2.357, -3.077); work (1.171)
C7: at (1.480, -0.361, -0.959); moved by (-0.005, -0.039, 0.096); force (-0.110, 4.040, -3.565); work (0.250)
C8: at (0.247, -0.755, -1.788); moved by (0.057, -0.033, -0.023); force (-2.355, 0.979, 6.257); work (0.155)
C9: at (0.352, -0.546, -3.186); moved by (-0.019, 0.041, 0.078); force (0.832, 0.048, -3.576); work (0.146)
N10: at (0.277, -1.680, -3.901); moved by (-0.002, 0.059, 0.077); force (-0.637, -3.737, -3.374); work (0.240)
O11: at (0.523, 0.500, -3.803); moved by (-0.069, 0.014, -0.009); force (-0.181, 0.308, 1.124); work (-0.003)
C12: at (-0.928, 0.199, -1.237); moved by (0.037, 0.030, 0.071); force (1.416, -1.706, -5.423); work (0.192)
C13: at (-1.064, 0.222, 0.126); moved by (0.064, 0.086, -0.081); force (-0.969, -6.761, 4.280); work (0.495)
H14: at (-0.075, 1.537, 4.798); moved by (-0.005, 0.031, -0.022); force (-0.866, -0.981, -0.215); work (0.011)
H15: at (-1.382, 2.418, 4.495); moved by (0.174, -0.005, 0.050); force (-0.955, -0.488, -0.865); work (0.103)
H16: at (-1.564, 0.644, 4.526); moved by (0.014, 0.006, 0.026); force (-1.181, -1.381, 0.277); work (0.009)
H17: at (0.457, 1.605, 0.553); moved by (0.062, 0.029, -0.091); force (-1.017, -1.290, 1.696); work (0.127)
H18: at (2.196, -0.137, 0.971); moved by (-0.052, -0.077, 0.023); force (8.836, 3.346, 5.743); work (0.293)
H19: at (1.096, -1.323, 0.778); moved by (-0.017, 0.059, -0.014); force (0.299, -0.983, 0.512); work (0.035)
H20: at (1.796, 0.671, -1.351); moved by (0.044, -0.013, 0.032); force (-0.449, -1.135, 0.451); work (-0.005)
H21: at (2.152, -0.971, -1.366); moved by (-0.145, 0.014, -0.005); force (3.533, -2.492, -1.260); work (0.270)
H22: at (-0.039, -1.790, -1.414); moved by (0.005, -0.028, 0.100); force (0.261, 0.893, -1.072); work (0.065)
H23: at (0.249, -1.647, -5.015); moved by (-0.144, 0.050, -0.040); force (0.202, 0.225, 3.642); work (0.082)
H24: at (0.144, -2.658, -3.490); moved by (0.055, -0.039, 0.049); force (0.249, 2.417, -0.708); work (0.058)
H25: at (-1.792, -0.043, -1.806); moved by (0.101, 0.101, -0.017); force (-1.197, -0.608, 0.008); work (0.091)
H26: at (-0.744, 1.149, -1.606); moved by (0.014, -0.039, 0.036); force (0.956, 2.131, -0.771); work (0.049)
H27: at (-1.815, 0.779, 0.500); moved by (0.119, -0.023, -0.015); force (-3.271, 1.648, 0.797); work (0.220)
H28: at (-1.255, -1.000, 0.530); moved by (0.144, -0.125, 0.001); force (-0.182, 2.951, -1.064); work (0.198)

Sum of the work: 7.057 eV. Energy above the relaxed shape: 6.876 eV